Tautomers (computed, gas phase, 298.15 K, ±3 kJ/mol)

| tautomer A | tautomer B | ΔH (A to B) (kJ/mol) | ΔG (A to B) (kJ/mol) |
| --- | --- | --- | --- |
| O=C1NC(=O)C(c2ccc([N+](=O)[O-])cc2)C1F | O=[N+]([O-])c1ccc(C2=C(O)N=C(O)C2F)cc1 | 108 | 108 |
| O=C1NC(=O)C(c2ccc([N+](=O)[O-])cc2)C1F | O=C1N=C(O)C(c2ccc([N+](=O)[O-])cc2)C1F | 67 | 67 |
| O=C1NC(=O)C(c2ccc([N+](=O)[O-])cc2)C1F | O=C1N=C(O)C(F)C1c1ccc([N+](=O)[O-])cc1 | 64 | 64 |
| O=C1NC(=O)C(c2ccc([N+](=O)[O-])cc2)C1F | O=[N+]([O-])c1ccc(C2C(O)=NC(O)=C2F)cc1 | 142 | 141 |